## Conformers of N=C(CC1CCC1)OCC(F)F, calculated (gas phase, atoms numbered as in the SMILES, hydrogens last, ±0.4 kJ/mol)

conformer: shape | energy above the lowest (kJ/mol)
- 1: N1-C2-C3-C4 110°; C2-C3-C4-C5 -68°; N1-C2-O8-C9 -3°; C2-O8-C9-C10 79°; O8-C9-C10-F11 61° | 0.0
- 2: N1-C2-C3-C4 113°; C2-C3-C4-C5 -167°; N1-C2-O8-C9 -3°; C2-O8-C9-C10 79°; O8-C9-C10-F11 177° | 3.1
- 3: N1-C2-C3-C4 3°; C2-C3-C4-C5 74°; N1-C2-O8-C9 -1°; C2-O8-C9-C10 -178°; O8-C9-C10-F11 69° | 3.4
- 4: N1-C2-C3-C4 -84°; C2-C3-C4-C5 -171°; N1-C2-O8-C9 3°; C2-O8-C9-C10 -80°; O8-C9-C10-F11 -178° | 5.4
- 5: N1-C2-C3-C4 -110°; C2-C3-C4-C5 -176°; N1-C2-O8-C9 2°; C2-O8-C9-C10 175°; O8-C9-C10-F11 59° | 6.1